Enthalpies of isomers (calculated, isolated molecules, 298.15 K)

C11H18N4O2 (±1.1 kJ/mol):

isomer: ΔH relative to the lowest isomer listed (kJ/mol)
NCOc1cnoc1CN[C@@H]1CN[C@@H]2CC[C@@H]21: 0.0
NCOc1cnoc1CN[C@@H]1CN[C@H]2CC[C@H]21: 6.1
NCOc1cnoc1CN[C@@H]1CN[C@H]2CC[C@@H]21: 104.3

C11H12O (±0.9 kJ/mol):

C#C[C@@H]1CC[C@@H](C#C)[C@@H](C=O)C1: 0.0
C#C[C@@H]1CC[C@@H](C#C)[C@H](C=O)C1: 0.7
C#C[C@@H]1CC[C@H](C#C)[C@@H](C=O)C1: 1.0
C#C[C@@H]1CC[C@H](C#C)[C@H](C=O)C1: 2.9

C12H15NOS (±3 kJ/mol):

C[S@@](=O)/C=C(\c1ccc(N)cc1)C1CC1: 0.0
C=Cc1cc2c(s1)CCCC[C@@H]2/C=N\O: 3.8

C13H23N (±1 kJ/mol):

C1CC[C@@]23CNCC[C@H]2CCC[C@H]3C1: 0.0
C1CC[C@@]23CNCC[C@@H]2CCC[C@@H]3C1: 2.7
C1CC[C@@]23CNCC[C@@H]2CCC[C@H]3C1: 3.5
C1CC[C@@]23CNCC[C@H]2CCC[C@@H]3C1: 51.5